Calculated effects of one substituent (isolated molecules, 298.15 K, ±0.5 kcal/mol)

**Bond dissociation enthalpy**

substituent: molecule, product, bond dissociation enthalpy (kcal/mol)
- methylsulfonyl: COCCO[SiH2]S(C)(=O)=O, COCCO[SiH]S(C)(=O)=O + [H], 90.4
- propynyl: CC#C[SiH2]OCCOC, CC#C[SiH]OCCOC + [H], 92.6
- H: COCCO[SiH3], COCCO[SiH2] + [H], 92.6
- carboxy: COCCO[SiH2]C(=O)O, COCCO[SiH]C(=O)O + [H], 92.7
- allyl: C=CC[SiH2]OCCOC, C=CC[SiH]OCCOC + [H], 93.1
- oxiranyl: COCCO[SiH2]C1CO1, COCCO[SiH]C1CO1 + [H], 93.3
- isopropyl: COCCO[SiH2]C(C)C, COCCO[SiH]C(C)C + [H], 93.5
- dimethylamino: COCCO[SiH2]N(C)C, COCCO[SiH]N(C)C + [H], 94.3

**Deprotonation enthalpy**

substituent: molecule, product, deprotonation enthalpy (kcal/mol)
- cyano: N#CC(Cl)NC(=O)c1ccccc1, N#CC(Cl)[N-]C(=O)c1ccccc1, 327.9
- bromo: O=C(NC(Cl)Br)c1ccccc1, O=C([N-]C(Cl)Br)c1ccccc1, 331.2
- acetamido: CC(=O)NC(Cl)NC(=O)c1ccccc1, CC(=O)NC(Cl)[N-]C(=O)c1ccccc1, 332.1
- mercapto: O=C(NC(S)Cl)c1ccccc1, O=C([N-]C(S)Cl)c1ccccc1, 335.4
- formyl: O=CC(Cl)NC(=O)c1ccccc1, O=CC(Cl)[N-]C(=O)c1ccccc1, 336.5
- methylthio: CSC(Cl)NC(=O)c1ccccc1, CSC(Cl)[N-]C(=O)c1ccccc1, 337.2
- vinyl: C=CC(Cl)NC(=O)c1ccccc1, C=CC(Cl)[N-]C(=O)c1ccccc1, 339.5
- ethyl: CCC(Cl)NC(=O)c1ccccc1, CCC(Cl)[N-]C(=O)c1ccccc1, 341.3

**Proton affinity**

substituent: molecule, product, proton affinity (kcal/mol)
- cyano: N#CCC(=O)CO, N#CCC(=[OH+])CO, 185.4
- ethynyl: C#CCC(=O)CO, C#CCC(=[OH+])CO, 194.2
- hydroxy: O=C(CO)CO, OCC(=[OH+])CO, 194.7
- mercapto: O=C(CO)CS, OCC(=[OH+])CS, 196.2
- formyl: O=CCC(=O)CO, O=CCC(=[OH+])CO, 198.6
- methoxy: COCC(=O)CO, COCC(=[OH+])CO, 198.8
- isopropyl: CC(C)CC(=O)CO, CC(C)CC(=[OH+])CO, 201.2
- methylthio: CSCC(=O)CO, CSCC(=[OH+])CO, 202.1